Geometry of N[C@H]1CSC[C@](N)(OC(F)(F)F)C1, C6H11F3N2OS (calculated, isolated molecules, Å, at the energy minimum)

24
C6H11F3N2OS
H 1.7085 -1.2581 -2.2351
N 1.4643 -0.3710 -1.8159
H -0.0248 1.4887 -0.9542
H -1.0352 -0.5174 -2.2469
C 0.2074 0.8090 -0.1303
N -1.1677 2.1980 1.4044
H -0.5103 -2.1429 -1.7871
H 2.3081 0.0663 -1.4767
F 2.2827 -2.4888 1.5791
H -1.2701 2.8652 0.6486
S -2.1400 -1.3456 -0.2836
H -0.3674 2.4940 1.9483
H -0.7327 0.2035 1.7154
C -0.7513 -1.1504 -1.4069
C -0.9505 0.8555 0.8716
C 1.8668 -1.3291 1.0936
H 1.1154 1.1875 0.3438
H -2.5127 1.0048 -0.6161
O 0.9020 -1.5621 0.2096
H -3.0520 0.4335 0.9670
F 2.9384 -0.6951 0.5796
F 1.4699 -0.5808 2.1350
C 0.4972 -0.5401 -0.7814
C -2.2464 0.3754 0.2382

Rotational constants (GHz): 0.983, 0.542, 0.482